Bond lengths and angles, calculated (gas phase, atoms numbered as in the SMILES, hydrogens last)

CC(=O)N1[C@@H](C)OC[C@@H](N)[C@@H]1O[C@@H](C)C(=O)C[C@](O)(F)C(F)(F)F:

bond: length (Å)
C1-C2: 1.513
C2=O3: 1.214
C2-N4: 1.390
N4-C5: 1.467
C5-C6: 1.508
C5-O7: 1.417
O7-C8: 1.421
C8-C9: 1.524
C9-N10: 1.459
C9-C11: 1.529
C11-O12: 1.420
O12-C13: 1.413
C13-C14: 1.517
C13-C15: 1.522
C15=O16: 1.216
C15-C17: 1.516
C17-C18: 1.521
C18-O19: 1.357
C18-F20: 1.390
C18-C21: 1.536
C21-F22: 1.335
C21-F23: 1.321
C21-F24: 1.333
C11-N4: 1.454

angle: value (degrees)
C1-C2-O3: 120.7
C1-C2-N4: 117.0
O3-C2-N4: 122.3
C2-N4-C5: 123.4
C2-N4-C11: 120.0
C5-N4-C11: 111.2
N4-C5-C6: 116.9
N4-C5-O7: 110.6
C6-C5-O7: 108.4
C5-O7-C8: 110.3
O7-C8-C9: 109.5
C8-C9-N10: 113.2
C8-C9-C11: 109.1
N10-C9-C11: 106.6

CC(=O)N1[C@@H](C)OC[C@H](N)[C@@H]1O[C@@H](C)C(=O)C[C@](O)(F)C(F)(F)F:

bond: length (Å)
C1-C2: 1.509
C2=O3: 1.218
C2-N4: 1.373
N4-C5: 1.475
C5-C6: 1.516
C5-O7: 1.403
O7-C8: 1.415
C8-C9: 1.532
C9-N10: 1.456
C9-C11: 1.530
C11-O12: 1.424
O12-C13: 1.414
C13-C14: 1.523
C13-C15: 1.522
C15=O16: 1.217
C15-C17: 1.513
C17-C18: 1.520
C18-O19: 1.355
C18-F20: 1.397
C18-C21: 1.537
C21-F22: 1.333
C21-F23: 1.335
C21-F24: 1.323
C11-N4: 1.429

angle: value (degrees)
C1-C2-O3: 121.8
C1-C2-N4: 117.5
O3-C2-N4: 120.7
C2-N4-C5: 117.0
C2-N4-C11: 123.1
C5-N4-C11: 118.0
N4-C5-C6: 111.5
N4-C5-O7: 108.8
C6-C5-O7: 113.9
C5-O7-C8: 114.2
O7-C8-C9: 112.1
C8-C9-N10: 110.4
C8-C9-C11: 110.4
N10-C9-C11: 109.1

CC(=O)N1[C@@H](/N=C/n2ccnn2)CC[C@@]1(C)[C@@H](O)[C@@H]1CCSC1:

bond: length (Å)
C1-C2: 1.510
C2=O3: 1.228
C2-N4: 1.356
N4-C5: 1.454
C5-N6: 1.460
N6=C7: 1.261
C7-N8: 1.396
N8:C9: 1.357
C9:C10: 1.365
C10:N11: 1.370
N11:N12: 1.291
C5-C13: 1.521
C13-C14: 1.521
C14-C15: 1.536
C15-C16: 1.527
C15-C17: 1.558
C17-O18: 1.407
C17-C19: 1.533
C19-C20: 1.527
C20-C21: 1.523
C21-S22: 1.825
S22-C23: 1.820
C15-N4: 1.500
C23-C19: 1.529
N12:N8: 1.356

angle: value (degrees)
C1-C2-O3: 119.7
C1-C2-N4: 117.6
O3-C2-N4: 122.7
C2-N4-C5: 123.0
C2-N4-C15: 124.1
C5-N4-C15: 112.8
N4-C5-N6: 110.0
N4-C5-C13: 102.8
N6-C5-C13: 109.4
C5-N6-C7: 116.0
N6-C7-N8: 120.8
C7-N8-C9: 130.1
C7-N8-N12: 119.0
C9-N8-N12: 110.9

CC(=O)N1[C@@H](/N=C/n2ccnn2)CC[C@@]1(C)[C@H](O)[C@H]1CCSC1:

bond: length (Å)
C1-C2: 1.509
C2=O3: 1.229
C2-N4: 1.355
N4-C5: 1.454
C5-N6: 1.458
N6=C7: 1.262
C7-N8: 1.394
N8:C9: 1.359
C9:C10: 1.365
C10:N11: 1.370
N11:N12: 1.291
C5-C13: 1.524
C13-C14: 1.524
C14-C15: 1.538
C15-C16: 1.528
C15-C17: 1.556
C17-O18: 1.409
C17-C19: 1.539
C19-C20: 1.528
C20-C21: 1.521
C21-S22: 1.825
S22-C23: 1.823
C15-N4: 1.491
C23-C19: 1.530
N12:N8: 1.359

angle: value (degrees)
C1-C2-O3: 120.1
C1-C2-N4: 117.7
O3-C2-N4: 122.2
C2-N4-C5: 123.6
C2-N4-C15: 123.2
C5-N4-C15: 113.1
N4-C5-N6: 109.6
N4-C5-C13: 103.0
N6-C5-C13: 110.5
C5-N6-C7: 116.4
N6-C7-N8: 120.9
C7-N8-C9: 130.5
C7-N8-N12: 118.6
C9-N8-N12: 111.0

CC(=O)N1[C@@H]2CCC[C@@]21N:

bond: length (Å)
C1-C2: 1.504
C2=O3: 1.213
C2-N4: 1.397
N4-C5: 1.467
C5-C6: 1.509
C6-C7: 1.540
C7-C8: 1.537
C8-C9: 1.508
C9-N10: 1.413
C9-N4: 1.507
C9-C5: 1.478

angle: value (degrees)
C1-C2-O3: 123.0
C1-C2-N4: 113.2
O3-C2-N4: 123.6
C2-N4-C5: 117.3
C2-N4-C9: 117.8
C5-N4-C9: 59.6
N4-C5-C6: 112.6
N4-C5-C9: 61.6
C6-C5-C9: 108.6
C5-C6-C7: 103.8
C6-C7-C8: 105.2
C7-C8-C9: 104.1
C8-C9-N10: 118.1
C8-C9-N4: 111.5

CC(=O)N1C[C@@H](C(=O)O)C[C@@]2(N)NCO[C@@H]12:

bond: length (Å)
C1-C2: 1.510
C2=O3: 1.218
C2-N4: 1.373
N4-C5: 1.448
C5-C6: 1.535
C6-C7: 1.507
C7=O8: 1.208
C7-O9: 1.343
C6-C10: 1.548
C10-C11: 1.522
C11-N12: 1.454
C11-N13: 1.465
N13-C14: 1.438
C14-O15: 1.436
O15-C16: 1.419
C16-N4: 1.431
C16-C11: 1.561

angle: value (degrees)
C1-C2-O3: 121.4
C1-C2-N4: 117.2
O3-C2-N4: 121.3
C2-N4-C5: 119.9
C2-N4-C16: 125.0
C5-N4-C16: 115.0
N4-C5-C6: 110.3
C5-C6-C7: 110.5
C5-C6-C10: 110.9
C7-C6-C10: 110.5
C6-C7-O8: 125.5
C6-C7-O9: 112.3
O8-C7-O9: 122.2
C6-C10-C11: 114.8